## Calculated geometry and vibrations of CC(C)(C)c1cc[nH]c1, C8H13N (isolated molecules, Å, at the energy minimum)

22
CC(C)(C)c1cc[nH]c1
H -0.638 -2.497 1.266
H 1.773 3.337 -0.254
H -0.469 3.808 0.756
C -1.365 -1.094 -0.960
C -0.766 1.607 0.555
C -0.139 2.825 0.474
H -2.247 -0.596 -0.555
H -1.188 -0.703 -1.962
H -1.756 1.441 0.944
C -0.144 -0.859 -0.066
H 0.430 -1.280 1.984
C 1.269 1.288 -0.340
C 0.128 0.620 0.038
H 2.185 0.926 -0.772
H -1.288 -0.937 1.781
H 1.944 -1.454 -0.046
C -0.427 -1.427 1.327
H -1.582 -2.161 -1.036
H 1.276 -1.223 -1.669
C 1.056 -1.587 -0.664
N 1.098 2.622 -0.071
H 0.849 -2.656 -0.731

Harmonic vibrations (cm^-1): 50, 145, 204, 238, 286, 301, 328, 339, 340, 434, 459, 466, 584, 638, 684, 707, 790, 838, 858, 904, 945, 954, 958, 960, 1047, 1054, 1078, 1091, 1161, 1197, 1234, 1248, 1292, 1344, 1397, 1397, 1412, 1426, 1480, 1485, 1490, 1494, 1508, 1509, 1520, 1531, 1609, 3024, 3025, 3030, 3100, 3101, 3104, 3107, 3111, 3113, 3242, 3269, 3272, 3700
Zero-point energy: 122.4 kcal/mol
Entropy at 298.15 K (vibrations below 60 cm^-1 counted as 60): 387.2 J/(mol K)
Rotational constants (GHz): 3.081, 1.189, 1.054